## Conformers (computed, gas phase, atoms numbered as in the SMILES, hydrogens last, ±0.004 eV)

### CN(C)[C@@H]1C(=O)N[C@@H]1[S@@](C)=O

| conformer | shape | relative energy (eV) |
| --- | --- | --- |
| 1 | C1-N2-C4-C5 -63°; N7-C8-S9-C10 -47° | 0.000 |
| 2 | C1-N2-C4-C5 -54°; N7-C8-S9-C10 66° | 0.049 |

### CN(C)[C@@H]1C(=O)N[C@H]1[S@](C)=O

| conformer | shape | relative energy (eV) |
| --- | --- | --- |
| 1 | C1-N2-C4-C5 -86°; N7-C8-S9-C10 176° | 0.000 |
| 2 | C1-N2-C4-C5 170°; N7-C8-S9-C10 -69° | 0.037 |
| 3 | C1-N2-C4-C5 169°; N7-C8-S9-C10 51° | 0.058 |
| 4 | C1-N2-C4-C5 177°; N7-C8-S9-C10 -71° | 0.071 |

### O=C(O)CN1CC1

| conformer | shape | relative energy (eV) |
| --- | --- | --- |
| 1 | O1-C2-O3-H8 -179°; O1-C2-C4-N5 164°; C2-C4-N5-C6 -170°; hydrogen bond O3-H···N5 1.96 Å | 0.000 |
| 2 | O1-C2-O3-H8 1°; O1-C2-C4-N5 20°; C2-C4-N5-C6 -81° | 0.052 |
| 3 | O1-C2-O3-H8 -1°; O1-C2-C4-N5 143°; C2-C4-N5-C6 158° | 0.074 |
| 4 | O1-C2-O3-H8 0°; O1-C2-C4-N5 -1°; C2-C4-N5-C6 -36° | 0.118 |
| 5 | O1-C2-O3-H8 -177°; O1-C2-C4-N5 17°; C2-C4-N5-C6 -147° | 0.282 |

### C=CCOC(=O)[C@@]1(Cl)CC[C@@]2(N(CCCO)COC)SCO[C@@H]2O1

| conformer | shape | relative energy (eV) |
| --- | --- | --- |
| 1 | C1-C2-C3-O4 -113°; C2-C3-O4-C5 86°; C3-O4-C5-O6 2°; O4-C5-C7-Cl8 -76°; C10-C11-N12-C13 77°; C5 on C7 axial; Cl8 on C7 equatorial; N12 on C11 axial; S20 on C11 equatorial; O22 on C23 equatorial | 0.000 |
| 2 | C1-C2-C3-O4 -124°; C2-C3-O4-C5 -177°; C3-O4-C5-O6 -4°; O4-C5-C7-Cl8 -75°; C10-C11-N12-C13 -156°; C5 on C7 axial; Cl8 on C7 equatorial; N12 on C11 axial; S20 on C11 equatorial; O22 on C23 equatorial | 0.039 |
| 3 | C1-C2-C3-O4 125°; C2-C3-O4-C5 176°; C3-O4-C5-O6 -3°; O4-C5-C7-Cl8 -79°; C10-C11-N12-C13 -153°; C5 on C7 axial; Cl8 on C7 equatorial; N12 on C11 axial; S20 on C11 equatorial; O22 on C23 equatorial | 0.042 |
| 4 | C1-C2-C3-O4 -124°; C2-C3-O4-C5 -177°; C3-O4-C5-O6 1°; O4-C5-C7-Cl8 82°; C10-C11-N12-C13 -96°; C5 on C7 axial; Cl8 on C7 equatorial; N12 on C11 axial; S20 on C11 equatorial; O22 on C23 equatorial | 0.125 |

### O=C(O)C[C@@H]1C=CC=CC1=O

| conformer | shape | relative energy (eV) |
| --- | --- | --- |
| 1 | O1-C2-O3-H12 -1°; O1-C2-C4-C5 -11°; C2-C4-C5-C6 -67° | 0.000 |
| 2 | O1-C2-O3-H12 1°; O1-C2-C4-C5 6°; C2-C4-C5-C6 67° | 0.009 |
| 3 | O1-C2-O3-H12 -180°; O1-C2-C4-C5 122°; C2-C4-C5-C6 -142°; hydrogen bond O3-H···O11 1.73 Å | 0.056 |
| 4 | O1-C2-O3-H12 0°; O1-C2-C4-C5 -132°; C2-C4-C5-C6 52° | 0.063 |

### COC[C@@H](O)CCl

| conformer | shape | relative energy (eV) |
| --- | --- | --- |
| 1 | C1-O2-C3-C4 179°; O2-C3-C4-O5 -57°; C3-C4-O5-H14 42°; C3-C4-C6-Cl7 64°; hydrogen bond O5-H···O2 2.22 Å | 0.000 |
| 2 | C1-O2-C3-C4 -179°; O2-C3-C4-O5 56°; C3-C4-O5-H14 -43°; C3-C4-C6-Cl7 66°; hydrogen bond O5-H···O2 2.19 Å | 0.023 |
| 3 | C1-O2-C3-C4 -174°; O2-C3-C4-O5 59°; C3-C4-O5-H14 -44°; C3-C4-C6-Cl7 -56°; hydrogen bond O5-H···O2 2.24 Å | 0.066 |
| 4 | C1-O2-C3-C4 85°; O2-C3-C4-O5 54°; C3-C4-O5-H14 -37°; C3-C4-C6-Cl7 70°; hydrogen bond O5-H···O2 2.20 Å | 0.070 |
| 5 | C1-O2-C3-C4 174°; O2-C3-C4-O5 -60°; C3-C4-O5-H14 49°; C3-C4-C6-Cl7 173° | 0.094 |